Calculated positions (bohr), displacements from the relaxed shape (bohr), forces (hartree/bohr, ±0.00018) and work on the way back, half of force times distance (hartree), distorted molecules. Atoms in the order of the SMILES, hydrogens last

O=C(O)/C=C/Oc1ccccc1

atom x y z dx dy dz Fx Fy Fz work
O1 1.691 -5.232 -4.690 0.122 0.248 0.124 0.0125 -0.0057 -0.0069 0.0004
C2 0.129 -3.915 -5.670 0.191 0.267 0.076 0.0271 -0.0832 -0.0643 0.0110
O3 -1.026 -4.579 -8.008 -0.101 -0.006 0.108 0.0416 -0.0077 0.0092 0.0016
C4 -0.882 -1.784 -4.601 0.456 0.256 -0.057 -0.0950 0.0189 -0.1132 0.0160
C5 -0.984 -1.832 -2.273 -0.292 -0.385 -0.094 0.0019 0.1160 0.1891 0.0315
O6 -2.209 0.362 -0.750 -0.361 -0.074 0.166 -0.0023 -0.0433 -0.0658 0.0034
C7 -0.832 1.175 1.213 -0.130 -0.134 -0.049 0.0304 0.0168 0.0584 0.0045
C8 2.152 1.396 1.421 0.247 -0.064 -0.086 -0.2142 0.0676 0.1480 0.0350
C9 2.871 2.589 3.563 -0.047 0.169 -0.174 -0.0374 -0.0033 0.0388 0.0028
C10 1.183 3.305 5.693 -0.163 0.069 0.019 0.1610 -0.0034 -0.0292 0.0135
C11 -1.109 2.748 5.520 0.156 -0.351 0.142 -0.1944 0.0204 0.0004 0.0187
C12 -2.391 1.951 3.291 -0.090 -0.181 0.118 0.1266 -0.0171 -0.0277 0.0058
H13 0.122 -5.866 -8.846 0.106 0.131 -0.087 -0.0255 0.0244 0.0240 0.0008
H14 -2.738 -1.342 -5.447 0.011 -0.343 0.135 0.0168 0.0242 -0.0073 0.0046
H15 0.322 -2.152 -0.853 -0.415 0.358 0.315 0.0306 -0.0468 0.0122 0.0128
H16 3.038 0.820 0.082 -0.089 -0.058 0.103 0.1196 -0.0664 -0.1571 0.0115
H17 4.730 2.662 4.071 -0.216 0.120 0.130 0.0527 0.0081 0.0022 0.0051
H18 2.025 3.911 7.456 -0.120 -0.074 0.061 0.0016 0.0055 -0.0056 0.0005
H19 -2.459 3.627 6.927 0.040 -0.109 0.052 0.0165 -0.0222 -0.0057 -0.0014
H20 -4.240 1.855 2.917 0.081 -0.139 0.010 -0.0699 -0.0027 0.0005 0.0026

Sum of the work: 0.1806 hartree. Energy above the relaxed shape: 0.1978 hartree

O=C(O)COCCc1ccccc1

atom x y z dx dy dz Fx Fy Fz work
O1 5.054 4.255 -3.646 -0.058 0.020 -0.040 -0.0302 -0.0154 0.0114 -0.0005
C2 3.139 3.433 -2.637 -0.084 -0.071 -0.048 0.0719 0.0156 0.0224 0.0041
O3 3.221 2.518 -0.227 -0.020 0.091 0.076 -0.0165 -0.0030 -0.0237 0.0009
C4 0.653 3.701 -3.795 0.034 -0.112 -0.011 -0.0235 0.0454 0.0094 0.0030
O5 -1.199 2.334 -2.455 0.047 -0.023 0.115 -0.0060 0.0215 -0.0169 0.0014
C6 -1.399 -0.052 -3.442 -0.069 0.127 0.020 0.0152 -0.0664 -0.0078 0.0048
C7 -2.827 -1.728 -1.497 0.002 0.000 0.075 -0.0166 0.0001 -0.0310 0.0012
C8 -1.539 -1.895 0.916 -0.014 -0.079 -0.037 0.0182 0.0253 0.0663 0.0024
C9 -2.076 -0.041 2.865 0.024 0.015 0.034 -0.0259 -0.0223 -0.0771 0.0018
C10 -0.753 -0.061 4.982 0.029 -0.013 -0.126 0.0027 0.0156 0.0871 0.0055
C11 1.009 -1.897 5.467 -0.119 -0.097 -0.066 0.0570 -0.0030 0.0288 0.0042
C12 1.811 -3.584 3.605 0.103 -0.016 -0.071 -0.0222 0.0248 0.0422 0.0028
C13 0.406 -3.647 1.499 0.015 -0.076 0.094 -0.0284 0.0020 -0.0707 0.0036
H14 1.518 1.838 0.066 -0.001 -0.144 -0.082 0.0093 0.0046 0.0065 0.0006
H15 0.901 3.386 -5.788 0.125 0.016 0.004 -0.0107 -0.0104 -0.0092 0.0008
H16 0.164 5.782 -3.593 0.075 -0.009 0.003 0.0050 -0.0238 -0.0020 -0.0003
H17 0.594 -0.885 -3.645 0.003 0.052 -0.019 -0.0226 0.0072 0.0007 -0.0001
H18 -2.291 -0.274 -5.373 -0.080 -0.055 -0.043 0.0049 0.0141 0.0196 0.0010
H19 -3.010 -3.652 -2.212 0.042 -0.020 0.118 -0.0014 0.0019 -0.0090 0.0006
H20 -4.758 -0.952 -1.294 -0.050 -0.048 0.088 0.0090 -0.0035 0.0008 0.0001
H21 -3.606 1.287 2.618 -0.032 -0.031 0.122 0.0006 0.0017 -0.0049 0.0003
H22 -1.276 1.197 6.631 -0.030 -0.133 0.088 0.0076 -0.0117 -0.0257 0.0005
H23 2.122 -1.821 7.288 -0.035 -0.034 -0.008 -0.0176 -0.0016 -0.0220 -0.0004
H24 3.298 -4.829 3.943 0.108 0.107 -0.052 0.0206 -0.0194 0.0038 0.0000
H25 0.861 -5.014 0.029 0.003 -0.068 0.066 -0.0004 0.0007 0.0009 0.0000

Sum of the work: 0.0382 hartree. Energy above the relaxed shape: 0.0376 hartree

O=C(O)CCC(=O)/C=C(/O)Oc1ccccc1

atom x y z dx dy dz Fx Fy Fz work
O1 -2.839 -5.201 -2.215 0.000 0.000 0.000 -0.0010 0.0001 0.0002 0.0000
C2 -4.984 -4.483 -1.951 0.000 0.000 0.000 0.0012 -0.0002 -0.0003 0.0000
O3 -6.993 -5.922 -2.561 0.000 0.000 0.000 -0.0001 -0.0001 0.0000 0.0000
C4 -5.764 -1.983 -0.856 0.000 0.000 0.000 -0.0006 0.0005 -0.0001 0.0000
C5 -3.585 -0.127 -0.840 0.000 0.000 0.000 -0.0003 -0.0005 0.0005 0.0000
C6 -2.851 0.609 -3.509 0.000 0.000 0.000 0.0018 0.0009 -0.0008 0.0000
O7 -4.162 -0.037 -5.293 0.000 0.000 0.000 -0.0006 -0.0004 -0.0001 0.0000
C8 -0.554 2.072 -4.000 0.000 0.000 0.000 -0.0021 -0.0021 -0.0010 0.0000
C9 1.079 3.000 -2.291 0.000 0.000 0.000 0.0083 0.0000 0.0175 0.0000
O10 3.275 4.153 -2.854 0.000 0.000 0.000 0.0007 -0.0002 -0.0013 0.0000
O11 0.641 3.010 0.209 0.000 0.000 0.000 0.0054 0.0050 0.0245 0.0000
C12 2.558 2.139 2.039 0.052 0.145 0.274 -0.0397 -0.1368 -0.2536 0.0457
C13 2.942 3.205 4.043 0.000 0.000 0.000 0.0171 0.1003 0.1575 0.0000
C14 4.685 2.169 5.713 0.000 0.000 0.000 0.0214 -0.0165 0.0158 0.0000
C15 5.970 -0.038 5.094 0.000 0.000 0.000 -0.0046 0.0169 0.0136 0.0000
C16 5.497 -1.225 2.797 0.000 0.000 0.000 -0.0107 -0.0043 -0.0227 0.0000
C17 3.746 -0.219 1.114 0.000 0.000 0.000 0.0056 0.0296 0.0463 0.0000
H18 -6.319 -7.485 -3.214 0.000 0.000 0.000 0.0001 -0.0001 -0.0001 0.0000
H19 -6.423 -2.341 1.066 0.000 0.000 0.000 0.0001 0.0000 0.0000 0.0000
H20 -7.361 -1.274 -1.937 0.000 0.000 0.000 0.0002 -0.0002 0.0002 0.0000
H21 -4.087 1.581 0.197 0.000 0.000 0.000 0.0002 0.0000 0.0001 0.0000
H22 -1.955 -0.940 0.119 0.000 0.000 0.000 -0.0001 0.0005 -0.0003 0.0000
H23 -0.158 2.389 -5.980 0.000 0.000 0.000 -0.0002 0.0005 0.0000 0.0000
H24 3.583 3.992 -4.636 0.000 0.000 0.000 0.0003 0.0001 -0.0005 0.0000
H25 1.929 4.923 4.473 0.000 0.000 0.000 0.0011 0.0015 0.0034 0.0000
H26 5.042 3.099 7.496 0.000 0.000 0.000 0.0003 -0.0007 -0.0004 0.0000
H27 7.327 -0.832 6.394 0.000 0.000 0.000 0.0000 0.0004 0.0005 0.0000
H28 6.475 -2.950 2.312 0.000 0.000 0.000 0.0008 -0.0007 0.0004 0.0000
H29 3.341 -1.142 -0.663 0.000 0.000 0.000 -0.0047 0.0065 0.0006 0.0000

Sum of the work: 0.0457 hartree. Energy above the relaxed shape: 0.0413 hartree

C=CC[C@@H]1CC[C@H]([N+](=O)[O-])C1=O

atom x y z dx dy dz Fx Fy Fz work
C1 -2.102 5.052 3.712 0.063 0.013 0.020 -0.0197 -0.0182 -0.0462 0.0012
C2 -2.741 4.037 1.418 0.020 0.014 -0.050 -0.0067 0.0132 0.0373 0.0009
C3 -0.894 3.101 -0.440 -0.021 0.034 -0.033 0.0236 -0.0415 0.0421 0.0016
C4 -1.161 0.167 -0.884 0.010 -0.071 -0.002 -0.0226 0.0339 0.0010 0.0013
C5 -0.554 -1.528 1.380 0.036 -0.039 0.019 -0.0284 0.0024 0.0023 0.0005
C6 0.253 -3.988 0.125 -0.005 0.004 -0.038 0.0328 -0.0256 0.0314 0.0007
C7 1.796 -3.264 -2.216 0.085 -0.013 0.000 -0.0341 0.0255 0.0105 0.0016
N8 4.385 -2.752 -1.570 -0.048 0.075 0.030 0.0511 -0.0309 -0.0073 0.0025
O9 5.949 -4.409 -2.321 -0.014 -0.037 0.024 -0.0231 0.0387 0.0191 0.0003
O10 4.888 -0.845 -0.323 -0.032 0.110 0.003 -0.0024 -0.0160 -0.0107 0.0009
C11 0.594 -0.625 -2.971 0.027 0.053 0.005 0.0014 -0.0262 -0.0041 0.0007
O12 1.028 0.382 -4.951 0.026 0.016 -0.007 -0.0015 0.0059 0.0010 0.0000
H13 -3.574 5.703 4.928 0.029 -0.003 -0.050 -0.0026 0.0032 0.0088 0.0003
H14 -0.164 5.255 4.207 0.050 0.009 -0.061 0.0107 0.0022 0.0060 -0.0001
H15 -4.753 3.833 0.926 -0.016 -0.013 -0.020 0.0092 0.0025 0.0030 0.0001
H16 1.048 3.399 0.318 0.007 -0.031 0.048 -0.0111 0.0018 -0.0092 0.0003
H17 -1.125 3.990 -2.156 -0.035 -0.056 0.054 -0.0013 0.0204 -0.0403 0.0016
H18 -3.187 -0.101 -1.548 -0.092 0.039 0.014 0.0230 -0.0040 0.0049 0.0011
H19 0.946 -0.727 2.516 0.007 -0.050 0.043 0.0042 0.0020 0.0000 0.0000
H20 -2.250 -1.743 2.646 -0.040 0.001 0.047 0.0179 -0.0006 -0.0131 0.0007
H21 -1.343 -5.112 -0.461 0.041 -0.026 -0.027 -0.0062 -0.0014 -0.0038 0.0001
H22 1.416 -5.246 1.481 0.044 -0.071 0.057 -0.0180 0.0189 -0.0226 0.0017
H23 1.715 -4.627 -3.694 0.036 -0.009 0.046 0.0039 -0.0064 -0.0102 0.0001

Sum of the work: 0.0182 hartree. Energy above the relaxed shape: 0.0185 hartree